Calculated positions (Å) and forces (kJ/mol/Å, ±0.9), a distorted molecule. Atoms in the order of the SMILES, hydrogens last

O=C(O)C[C@H](Br)CC[SiH3]:

Energy above the relaxed shape: 74.6 kJ/mol

O1: at (-1.739, 1.182, 2.863); force (207.0, 334.5, -297.0)
C2: at (-1.200, 2.030, 2.039); force (-343.8, -311.6, 635.4)
O3: at (-1.161, 3.329, 2.333); force (166.2, -43.7, -374.1)
C4: at (-0.711, 1.611, 0.780); force (135.4, 7.4, -262.1)
C5: at (-0.092, 0.219, 0.722); force (-76.3, -47.7, 185.7)
Br6: at (1.603, 0.247, 1.819); force (-65.9, 4.3, -40.6)
C7: at (0.205, -0.270, -0.653); force (-83.1, -37.8, -68.0)
C8: at (0.668, -1.718, -0.714); force (106.2, 3.9, -86.6)
Si9: at (1.024, -2.280, -2.482); force (-96.6, 3.0, -70.4)
H10: at (-1.480, 3.502, 3.165); force (-132.1, 15.1, 301.9)
H11: at (-1.566, 1.680, 0.100); force (-0.3, -25.3, -12.4)
H12: at (-0.005, 2.356, 0.416); force (13.1, -2.2, -14.6)
H13: at (-0.765, -0.499, 1.293); force (92.8, 85.1, -68.7)
H14: at (-0.739, -0.151, -1.241); force (42.3, -20.6, 37.3)
H15: at (0.908, 0.364, -1.160); force (50.0, 43.7, -7.7)
H16: at (-0.045, -2.392, -0.274); force (-30.2, -28.3, 32.4)
H17: at (1.650, -1.861, -0.225); force (-50.7, 19.1, 20.7)
H18: at (2.045, -1.415, -3.151); force (-12.2, -21.2, 29.0)
H19: at (-0.255, -2.138, -3.345); force (81.0, -14.0, 57.5)
H20: at (1.446, -3.714, -2.509); force (-2.9, 36.6, 2.3)